Acidities, calculated (isolated molecules, 298.15 K, ±0.5 kcal/mol)

CC(C)CC(N)CC=O

ion formed: atom | deprotonation enthalpy (kcal/mol)
- CC(C)CC(N)[CH-]C=O: C | 358.1
- CC(C)CC([NH-])CC=O: N | 382.4

CC(CC=O)B(O)O

- CC([CH-]C=O)B(O)O: C | 346.9
- CC(CC=O)B([O-])O: O | 352.7